## Conformers of C1C[C@@H]2C[C@@H]3CCO[C@H]3O[C@@H]2CCO1 (computed, isolated molecules, atoms numbered as in the SMILES, hydrogens last, ±0.1 kcal/mol)

conformer: shape, energy above the lowest (kcal/mol)
1: C2 on C3 equatorial; C6 on C5 equatorial; O8 on C9 equatorial; C12 on C11 axial, 0.00
2: C2 on C3 equatorial; C6 on C5 equatorial; O8 on C9 equatorial; C12 on C11 axial, 0.31
3: differs in other angles, 1.46
4: differs in other angles, 2.58